Acidities (calculated, gas phase, 298.15 K, ±0.6 kcal/mol)

CN(CC(N)=O)C1CCCCNC1

| ion formed | atom | deprotonation enthalpy (kcal/mol) |
| --- | --- | --- |
| CN(CC([NH-])=O)C1CCCCNC1 | N | 361.7 |
| CN([CH-]C(N)=O)C1CCCCNC1 | C | 369.4 |

C#CCC(=O)N=[N+]=[N-]

| ion formed | atom | deprotonation enthalpy (kcal/mol) |
| --- | --- | --- |
| C#C[CH-]C(=O)N=[N+]=[N-] | C | 339.6 |
| [C-]#CCC(=O)N=[N+]=[N-] | C | 370.8 |

C=COCCN

| ion formed | atom | deprotonation enthalpy (kcal/mol) |
| --- | --- | --- |
| C=COCC[NH-] | N | 392.1 |

NCc1cccc2cc(Br)[nH]c12

| ion formed | atom | deprotonation enthalpy (kcal/mol) |
| --- | --- | --- |
| NCc1cccc2cc(Br)[n-]c12 | N | 337.3 |

CC(=O)Nc1nccc(N(C)C)n1

| ion formed | atom | deprotonation enthalpy (kcal/mol) |
| --- | --- | --- |
| CC(=O)[N-]c1nccc(N(C)C)n1 | N | 354.4 |
| [CH2-]C(=O)Nc1nccc(N(C)C)n1 | C | 368.6 |

C=CC(NC=COc1ccccc1)[N+](=O)[O-]

| ion formed | atom | deprotonation enthalpy (kcal/mol) |
| --- | --- | --- |
| C=C[C-](NC=COc1ccccc1)[N+](=O)[O-] | C | 336.4 |